## Geometry (computed, isolated molecules, Å, at the energy minimum)

### CP(C)CC(=O)/N=C/Br, C5H9BrNOP

Rotational constants (GHz): 2.428, 0.339, 0.318

18
CP(C)CC(=O)/N=C/Br
H -0.4840 -2.5167 1.7566
P 0.7395 -1.6694 -0.1620
C 0.0829 0.9208 0.7342
H -0.2102 3.4309 0.9761
C -0.0073 3.0625 -0.0260
H 0.6751 -0.4429 -2.2624
C 1.1769 -0.0907 0.7386
O -0.8618 0.9195 1.4882
H 1.3942 -0.3779 1.7663
H -1.2135 -3.0100 0.2294
H -1.4893 -1.3678 0.8539
H -0.9160 -0.3910 -1.4871
H -0.3597 -1.8728 -2.2877
H 2.0744 0.3086 0.2697
C -0.7609 -2.1727 0.7611
C -0.0477 -1.0187 -1.6872
N 0.1876 1.8623 -0.3398
Br 0.0202 4.4260 -1.3218

### CP(C)CC(=O)/N=C\Br, C5H9BrNOP

Rotational constants (GHz): 2.433, 0.398, 0.386

18
CP(C)CC(=O)/N=C\Br
H 1.4785 -0.4476 -1.1997
C 0.1344 -1.1350 0.3187
O -0.8862 -1.6918 0.6361
P -0.3567 1.1442 -1.2788
Br 2.2760 -3.3992 0.7029
H -0.3781 2.9741 0.2768
H -2.2644 0.2187 -0.0169
H -2.5243 0.1716 -1.7702
H -2.6627 1.7047 -0.9104
C -2.1177 0.7614 -0.9500
C 2.0430 -1.7014 1.5539
H -0.0255 -1.1915 -1.7828
C 0.4077 -0.5411 -1.0238
N 1.1435 -0.8784 1.2877
C 0.0710 1.9815 0.2978
H 2.7982 -1.5209 2.3063
H 1.1509 2.1021 0.3741
H -0.2876 1.4486 1.1782

### C#C/C(=C/CCO)C1CC1, C9H12O

Rotational constants (GHz): 1.752, 0.934, 0.726

22
C#C/C(=C/CCO)C1CC1
H -0.6315 -1.1339 -3.1041
C -0.3878 -1.5761 -1.0066
C 2.2317 0.8756 0.3218
H 4.0789 2.1898 0.4319
C -0.2850 1.3810 2.0703
H -1.8731 -0.1693 2.2140
H -1.0019 -1.6252 -0.1107
C 3.2123 1.5785 0.3855
H 0.5644 -0.6332 2.2916
H -1.7009 0.5726 0.5606
H -0.2586 1.5402 3.1368
H -0.0853 2.2572 1.4712
C -1.2465 0.3682 1.5180
C -1.2313 -1.1089 -2.1884
H -2.0829 -1.7709 -2.3282
O -1.7746 0.1850 -1.9859
H 1.4800 -0.5956 -1.6340
H -0.0297 -2.5864 -1.2249
H -1.0404 0.7895 -1.8491
C 1.0493 0.0636 0.2920
C 0.7850 -0.6730 -0.8031
C 0.2279 0.0714 1.5414

### C#C/C(=C\CCO)C1CC1, C9H12O

Rotational constants (GHz): 2.003, 0.813, 0.660

22
C#C/C(=C\CCO)C1CC1
C -0.0669 0.3979 0.3757
C -0.2467 1.8468 0.0776
H -0.0056 -2.2483 0.7628
H 0.6034 2.4616 0.3422
H -0.3808 -0.2665 -1.5708
C -1.0689 2.3121 -1.0855
C -1.5919 2.4805 0.3150
H 1.3637 -3.6194 -0.8002
C -0.0134 -2.0356 -0.3057
H -0.7325 3.1913 -1.6125
C 0.4876 -0.1135 2.9068
C 0.2283 0.0923 1.7453
O 2.4275 -1.9898 -0.2978
H 1.2924 -2.3255 -1.9993
H -1.6180 3.4711 0.7411
H 2.2840 -1.0439 -0.2078
H -2.3891 1.8216 0.6247
H 0.7180 -0.3090 3.9244
C 1.2858 -2.5413 -0.9251
C -0.1837 -0.5712 -0.5490
H -0.8459 -2.5797 -0.7584
H -1.5473 1.5685 -1.7037

### NCCNC(=O)c1cccc([N+](=O)[O-])c1, C9H11N3O3

Rotational constants (GHz): 0.904, 0.340, 0.252

26
NCCNC(=O)c1cccc([N+](=O)[O-])c1
H -1.4105 0.2326 0.0267
C -0.9034 3.5284 -0.5856
C 0.5309 -3.5358 0.7019
H 1.0752 -4.4612 0.9097
C -0.8522 1.1486 -0.0888
O 2.4555 0.1937 1.0387
H 2.0469 -2.2641 1.5746
C 0.5185 1.2274 0.1386
H -1.4803 4.3952 -0.8651
O -3.5635 3.2468 -0.9865
C 0.4646 3.5946 -0.3515
N -0.2552 -3.5748 -0.5320
H 2.2714 -2.5802 -0.1388
H -0.1569 -3.3608 1.5287
N 0.7944 -1.1703 0.3406
H -0.0114 -1.2825 -0.2523
C 1.5186 -2.3872 0.6321
H 0.3038 -3.9284 -1.2977
C -1.5320 2.3019 -0.4456
N -2.9806 2.2187 -0.6779
C 1.1690 2.4546 0.0130
H 0.9778 4.5395 -0.4518
O -3.5136 1.1261 -0.5500
H 2.2302 2.4889 0.2119
C 1.3490 0.0439 0.5433
H -1.0462 -4.1955 -0.4361

### N#C[C@@](O)(COC(F)(F)F)C(F)(F)F, C5H3F6NO2

Rotational constants (GHz): 1.240, 0.389, 0.359

17
N#C[C@@](O)(COC(F)(F)F)C(F)(F)F
N -0.5039 -1.5937 -2.5130
F -3.1054 0.4373 -1.0749
H 0.1629 1.0775 0.9986
F -2.1978 1.6492 0.4544
F -1.4592 1.7406 -1.5683
C 2.3803 -0.3806 1.0134
F 2.9724 -1.5002 1.3667
C -0.7175 -0.9710 -1.5639
H 0.8473 0.9753 -0.6571
F 2.3247 0.4307 2.0707
C -1.9606 0.9288 -0.6356
O -1.5416 -0.9737 0.6672
O 1.1514 -0.6884 0.5503
C -0.9537 -0.1915 -0.3264
F 3.1210 0.2299 0.0906
C 0.3593 0.4292 0.1471
H -0.8797 -1.5995 0.9802